**Bond strengths of CC(=O)OCC(=O)NCS, computed (gas phase, 298.15 K, machine-learned potential, ±2 kJ/mol)**

| bond | radicals formed | bond dissociation enthalpy (kJ/mol) |
| --- | --- | --- |
| C-C | [CH3] + O=[C]OCC(=O)NCS | 398 |
| C-O | C[C]=O + [O]CC(=O)NCS | 411 |
| C-O | CC([O])=O + [CH2]C(=O)NCS | 351 |
| C-C | [CH2]OC(C)=O + O=[C]NCS | 365 |
| C-N | CC(=O)OC[C]=O + [NH]CS | 409 |
| C-N | CC(=O)OCC([NH])=O + [CH2]S | 383 |
| C-S | [CH2]NC(=O)COC(C)=O + [SH] | 287 |
| C-H | [CH2]C(=O)OCC(=O)NCS + [H] | 413 |
| C-H | CC(=O)O[CH]C(=O)NCS + [H] | 387 |
| N-H | CC(=O)OCC(=O)[N]CS + [H] | 450 |
| C-H | CC(=O)OCC(=O)N[CH]S + [H] | 385 |
| S-H | CC(=O)OCC(=O)NC[S] + [H] | 370 |